**Enthalpies of isomers, computed (isolated molecules, 298.15 K)**

C7H9NO2 (±0.009 eV):

isomer: enthalpy above the lowest of these (eV)
COC/N=C/c1ccco1: 0.000
COC/N=C\c1ccco1: 0.106

C7H11ClN2O2S (±0.02 eV):

CN(C)CS(=O)(=O)c1c[nH]c(Cl)c1: 0.000
CCOC[C@H](OC)c1nnsc1Cl: 0.911

C18H21NO4 (±0.014 eV):

CC(=O)/C(CCO[C@H]1c2ccccc2[C@H]2[C@@H]1CC[C@@H]2C=O)=N\O: 0.000
CC(=O)/C(CCO[C@H]1c2ccccc2[C@H]2[C@H]1CC[C@H]2C=O)=N/O: 0.318
CC(=O)/C(CCO[C@H]1c2ccccc2[C@H]2[C@H]1CC[C@@H]2C=O)=N\O: 0.417
CC(=O)/C(CCO[C@H]1c2ccccc2[C@H]2[C@H]1CC[C@H]2C=O)=N\O: 0.454

C9H15NO2 (±0.01 eV):

CC(=O)O/C=C(\C1CC1)N(C)C: 0.000
CC(=O)O/C=C(/C1CC1)N(C)C: 0.102

C5H6BFN2O3S (±0.01 eV):

Nc1c(/C(=N\O)B(O)O)csc1F: 0.000
Nc1c(/C(=N/O)B(O)O)csc1F: 0.012

C9H12N2 (±0.009 eV):

C=C[C@H](N/C=C\C#N)C(=C)C: 0.000
C=C[C@H](N/C=C/C#N)C(=C)C: 0.046

C18H22N2O2S (±0.014 eV):

C#C[C@H]1CC[C@H](SC(=C)[C@@]2(/C=N/O)CCCc3cnoc3C2)C1: 0.000
C#C[C@H]1CC[C@@H](SC(=C)[C@]2(/C=N/O)CCCc3cnoc3C2)C1: 0.042
C#C[C@H]1CC[C@H](SC(=C)[C@@]2(/C=N\O)CCCc3cnoc3C2)C1: 0.113
C#C[C@H]1CC[C@H](SC(=C)[C@]2(/C=N\O)CCCc3cnoc3C2)C1: 0.208

C5H7FO4 (±0.02 eV):

O=C(O)C[C@H](CF)C(=O)O: 0.000
O=C(CF)C[C@H](O)C(=O)O: 0.913
CC(=O)[C@H](O)C(=O)OCF: 1.164